Calculated enthalpies of isomers (isolated molecules, 298.15 K)

C3H6FN (±1 kJ/mol)

| isomer | enthalpy above the lowest of these (kJ/mol) |
| --- | --- |
| C/N=C(/C)F | 0.0 |
| C/C=N/CF | 29.5 |
| C=NCCF | 67.1 |

C11H18 (±0.9 kJ/mol)

| isomer | enthalpy above the lowest of these (kJ/mol) |
| --- | --- |
| CC/C(=C\C1CCC1)C1CC1 | 0.0 |
| CC/C(=C/C1CCC1)C1CC1 | 0.3 |

C5H7NO3 (±0.8 kJ/mol)

| isomer | enthalpy above the lowest of these (kJ/mol) |
| --- | --- |
| NC(=O)C/C=C\C(=O)O | 0.0 |
| NC(=O)C/C=C/C(=O)O | 9.4 |

C11H12BrN (±2 kJ/mol)

| isomer | enthalpy above the lowest of these (kJ/mol) |
| --- | --- |
| CC(C)c1cc2cccc(Br)c2[nH]1 | 0.0 |
| CC(C)c1c[nH]c2cc(Br)ccc12 | 8.7 |
| CC(C)c1ccc2c(Br)c[nH]c2c1 | 17.9 |

C14H16O (±1 kJ/mol)

| isomer | enthalpy above the lowest of these (kJ/mol) |
| --- | --- |
| C=C(C)/C=C(\Oc1ccccc1)C1CC1 | 0.0 |
| C=C(C)/C=C(/Oc1ccccc1)C1CC1 | 11.2 |

C9H6ClFO2 (±2 kJ/mol)

| isomer | enthalpy above the lowest of these (kJ/mol) |
| --- | --- |
| O=C(F)CC(=O)c1ccc(Cl)cc1 | 0.0 |
| O=C(CCl)C(=O)c1ccc(F)cc1 | 77.1 |
| O=C(CF)C(=O)c1ccc(Cl)cc1 | 90.9 |

C12H10N2O (±3 kJ/mol)

| isomer | enthalpy above the lowest of these (kJ/mol) |
| --- | --- |
| O=C(Nc1ccccc1)c1ccccn1 | 0.0 |
| O=C(Nc1ccncc1)c1ccccc1 | 19.9 |
| O=C(Nc1ccccc1)c1cccnc1 | 27.1 |
| CC(=O)c1nccc(-c2ccccc2)n1 | 58.8 |
| O=Cc1ncc(Cc2ccccc2)cn1 | 105.2 |
| CC(=O)c1ccc(-c2ccccc2)nn1 | 137.2 |
| O=Cc1ccc(Cc2ccccc2)nn1 | 171.9 |
| c1cc(Cc2cc3c(cn2)OC3)ccn1 | 241.1 |

C7H14F2NOP (±2 kJ/mol)

| isomer | enthalpy above the lowest of these (kJ/mol) |
| --- | --- |
| CN(CC(F)F)C(=O)CP(C)C | 0.0 |
| CCOC(F)(F)C[P@](C)[C@H]1CN1 | 124.5 |